Relaxed molecules, calculated positions (Å). Atoms in the order of the SMILES, hydrogens last

CC(C)CC(=N)OCCC#N:

atom x y z
C1 -0.591 -1.844 -0.380
C2 -0.508 -0.684 -1.362
C3 -0.805 -1.153 -2.780
C4 0.874 -0.018 -1.319
C5 1.192 0.552 0.030
N6 2.091 0.200 0.856
O7 0.332 1.550 0.330
C8 0.447 2.127 1.625
C9 -0.134 1.213 2.697
C10 -1.509 0.824 2.389
N11 -2.590 0.512 2.123
H12 0.133 -2.619 -0.642
H13 -1.585 -2.290 -0.396
H14 -0.389 -1.526 0.643
H15 -1.246 0.067 -1.076
H16 -0.775 -0.324 -3.488
H17 -1.791 -1.612 -2.837
H18 -0.072 -1.896 -3.100
H19 0.907 0.792 -2.050
H20 1.643 -0.745 -1.583
H21 2.641 -0.554 0.461
H22 -0.114 3.056 1.567
H23 1.491 2.328 1.855
H24 0.478 0.318 2.781
H25 -0.120 1.728 3.658

N/C=N\OC(=O)CCO:

atom x y z
N1 -1.906 -2.921 0.324
C2 -1.465 -2.249 -0.763
N3 -0.734 -1.193 -0.783
O4 -0.511 -0.812 0.578
C5 0.263 0.295 0.720
O6 0.476 0.671 1.843
C7 0.784 0.969 -0.517
C8 1.678 2.141 -0.155
O9 0.984 3.152 0.548
H10 -1.796 -2.489 1.223
H11 -2.632 -3.601 0.212
H12 -1.718 -2.648 -1.735
H13 -0.066 1.298 -1.115
H14 1.315 0.234 -1.123
H15 2.050 2.601 -1.068
H16 2.537 1.788 0.421
H17 0.737 2.762 1.391